Calculated conformers (isolated molecules, atoms numbered as in the SMILES, hydrogens last, from a machine-learned potential, ±0.1 kcal/mol):

NCCOC(=O)[C@H](O)Br

conformer	shape	relative energy (kcal/mol)
1	H10-N1-C2-C3 -62°; N1-C2-C3-O4 57°; C2-C3-O4-C5 79°; C3-O4-C5-O6 8°; O4-C5-C7-O8 -161°; hydrogen bond O8-H···O6 2.14 Å	0.00
2	H10-N1-C2-C3 55°; N1-C2-C3-O4 -62°; C2-C3-O4-C5 170°; C3-O4-C5-O6 5°; O4-C5-C7-O8 -161°; hydrogen bond O8-H···O6 2.14 Å	0.27
3	H10-N1-C2-C3 174°; N1-C2-C3-O4 64°; C2-C3-O4-C5 174°; C3-O4-C5-O6 3°; O4-C5-C7-O8 -161°; hydrogen bond O8-H···O6 2.13 Å	0.36
4	H10-N1-C2-C3 -179°; N1-C2-C3-O4 58°; C2-C3-O4-C5 -97°; C3-O4-C5-O6 -3°; O4-C5-C7-O8 -162°; hydrogen bond O8-H···O6 2.12 Å	0.96
5	H10-N1-C2-C3 57°; N1-C2-C3-O4 -61°; C2-C3-O4-C5 -88°; C3-O4-C5-O6 3°; O4-C5-C7-O8 -160°; hydrogen bond O8-H···O6 2.14 Å	1.16

17
NCCOC(=O)[C@H](O)Br conformer 1, 0.00 kcal/mol
N 2.253 1.031 -0.083
C 1.028 1.451 -0.741
C 0.276 0.358 -1.480
O -0.051 -0.724 -0.578
C -1.094 -0.522 0.211
O -1.868 0.401 0.158
C -1.240 -1.606 1.258
O -2.492 -1.625 1.781
Br 0.145 -1.145 2.619
H 2.050 0.335 0.624
H 2.892 0.608 -0.743
H 1.262 2.235 -1.463
H 0.369 1.894 0.005
H 0.900 -0.109 -2.237
H -0.640 0.735 -1.931
H -0.946 -2.588 0.910
H -2.844 -0.727 1.691

17
NCCOC(=O)[C@H](O)Br conformer 2, 0.27 kcal/mol
N -1.635 1.805 1.168
C -1.029 2.036 -0.132
C -0.613 0.791 -0.882
O 0.391 0.141 -0.070
C 0.743 -1.073 -0.457
O 0.369 -1.639 -1.454
C 1.703 -1.735 0.509
O 2.360 -2.768 -0.079
Br 0.552 -2.328 2.022
H -1.016 1.251 1.746
H -2.495 1.280 1.073
H -1.732 2.588 -0.757
H -0.156 2.674 0.004
H -1.445 0.100 -1.017
H -0.180 1.018 -1.855
H 2.399 -1.042 0.967
H 1.784 -3.099 -0.783

17
NCCOC(=O)[C@H](O)Br conformer 3, 0.36 kcal/mol
N -1.757 -1.617 -1.288
C -1.915 -1.126 0.075
C -0.566 -0.906 0.703
O 0.075 0.149 -0.053
C 1.230 0.569 0.433
O 1.796 0.125 1.400
C 1.819 1.717 -0.361
O 3.148 1.853 -0.110
Br 0.774 3.313 0.206
H -2.656 -1.855 -1.683
H -1.364 -0.890 -1.870
H -2.430 -1.887 0.662
H -2.493 -0.199 0.153
H 0.052 -1.799 0.637
H -0.644 -0.589 1.741
H 1.631 1.645 -1.425
H 3.299 1.500 0.780

17
NCCOC(=O)[C@H](O)Br conformer 4, 0.96 kcal/mol
N -1.502 -0.461 1.322
C -0.608 0.503 1.947
C 0.737 0.502 1.255
O 0.572 0.799 -0.143
C 0.527 -0.239 -0.962
O 0.666 -1.401 -0.667
C 0.291 0.173 -2.400
O -0.147 -0.878 -3.143
Br 2.050 0.858 -3.032
H -2.407 -0.452 1.770
H -1.132 -1.400 1.395
H -0.418 0.328 3.013
H -1.055 1.492 1.851
H 1.375 1.288 1.648
H 1.235 -0.460 1.353
H -0.372 1.023 -2.497
H 0.188 -1.677 -2.711

NCCOC(=O)[C@H](O)Cl

conformer	shape	relative energy (kcal/mol)
1	H10-N1-C2-C3 -67°; N1-C2-C3-O4 61°; C2-C3-O4-C5 81°; C3-O4-C5-O6 8°; O4-C5-C7-O8 -161°; hydrogen bond O8-H···O6 2.15 Å	0.00
2	H10-N1-C2-C3 -52°; N1-C2-C3-O4 -61°; C2-C3-O4-C5 99°; C3-O4-C5-O6 7°; O4-C5-C7-O8 -159°; hydrogen bond O8-H···O6 2.15 Å	0.21
3	H10-N1-C2-C3 -178°; N1-C2-C3-O4 -66°; C2-C3-O4-C5 171°; C3-O4-C5-O6 4°; O4-C5-C7-O8 -162°; hydrogen bond O8-H···O6 2.14 Å	0.44
4	H10-N1-C2-C3 -62°; N1-C2-C3-O4 -63°; C2-C3-O4-C5 170°; C3-O4-C5-O6 4°; O4-C5-C7-O8 -161°; hydrogen bond O8-H···O6 2.14 Å	0.52
5	H10-N1-C2-C3 -178°; N1-C2-C3-O4 -64°; C2-C3-O4-C5 -87°; C3-O4-C5-O6 2°; O4-C5-C7-O8 -159°; hydrogen bond O8-H···O6 2.15 Å	1.12

17
NCCOC(=O)[C@H](O)Cl conformer 1, 0.00 kcal/mol
N 2.370 0.493 0.402
C 1.770 -0.699 -0.184
C 0.684 -1.222 0.725
O -0.349 -0.218 0.878
C -1.229 -0.136 -0.105
O -1.337 -0.886 -1.043
C -2.135 1.075 0.042
O -3.264 0.935 -0.703
Cl -1.110 2.477 -0.509
H 1.693 1.246 0.415
H 3.143 0.810 -0.166
H 2.533 -1.474 -0.261
H 1.352 -0.549 -1.184
H 1.062 -1.371 1.731
H 0.237 -2.133 0.335
H -2.383 1.294 1.074
H -3.038 0.358 -1.446

17
NCCOC(=O)[C@H](O)Cl conformer 2, 0.21 kcal/mol
N -1.693 1.380 -0.004
C -0.461 2.049 0.372
C 0.820 1.389 -0.105
O 0.908 0.057 0.449
C 0.546 -0.943 -0.337
O 0.263 -0.883 -1.507
C 0.500 -2.265 0.411
O 0.581 -3.316 -0.450
Cl -1.084 -2.226 1.310
H -1.720 1.203 -0.999
H -1.770 0.484 0.459
H -0.470 3.066 -0.024
H -0.436 2.130 1.459
H 0.858 1.319 -1.189
H 1.697 1.915 0.265
H 1.261 -2.343 1.179
H 0.200 -3.019 -1.288

17
NCCOC(=O)[C@H](O)Cl conformer 3, 0.44 kcal/mol
N 0.030 2.320 1.176
C 0.898 2.055 0.037
C 0.282 0.990 -0.829
O 0.282 -0.225 -0.042
C -0.382 -1.241 -0.566
O -0.919 -1.258 -1.645
C -0.419 -2.449 0.355
O -0.735 -3.577 -0.341
Cl -1.654 -2.049 1.624
H 0.408 3.062 1.748
H -0.035 1.498 1.761
H 1.914 1.746 0.307
H 0.977 2.963 -0.561
H 0.855 0.814 -1.738
H -0.746 1.235 -1.085
H 0.510 -2.588 0.896
H -1.268 -3.295 -1.098

17
NCCOC(=O)[C@H](O)Cl conformer 4, 0.52 kcal/mol
N -0.066 2.525 -0.988
C -0.826 2.124 0.184
C -0.292 0.915 0.918
O -0.365 -0.194 -0.007
C 0.246 -1.302 0.379
O 0.787 -1.483 1.440
C 0.218 -2.381 -0.690
O 0.467 -3.605 -0.148
Cl 1.485 -1.885 -1.895
H 0.877 2.784 -0.729
H 0.010 1.750 -1.634
H -0.858 2.957 0.887
H -1.853 1.927 -0.122
H 0.748 1.046 1.216
H -0.883 0.671 1.800
H -0.712 -2.395 -1.246
H 1.014 -3.456 0.636

NCCOC(=O)[C@H](O)c1ccccc1

conformer	shape	relative energy (kcal/mol)
1	H15-N1-C2-C3 69°; N1-C2-C3-O4 -60°; C2-C3-O4-C5 101°; C3-O4-C5-O6 12°; O4-C5-C7-O8 -167°; hydrogen bond O8-H···O6 2.05 Å	0.00
2	H15-N1-C2-C3 -179°; N1-C2-C3-O4 -65°; C2-C3-O4-C5 162°; C3-O4-C5-O6 6°; O4-C5-C7-O8 -176°; hydrogen bond O8-H···O6 2.03 Å	0.29
3	H15-N1-C2-C3 65°; N1-C2-C3-O4 -64°; C2-C3-O4-C5 157°; C3-O4-C5-O6 7°; O4-C5-C7-O8 -176°; hydrogen bond O8-H···O6 2.03 Å	0.31
4	H15-N1-C2-C3 -66°; N1-C2-C3-O4 64°; C2-C3-O4-C5 171°; C3-O4-C5-O6 2°; O4-C5-C7-O8 -175°; hydrogen bond O8-H···O6 2.02 Å	0.87
5	H15-N1-C2-C3 -56°; N1-C2-C3-O4 63°; C2-C3-O4-C5 179°; C3-O4-C5-O6 3°; O4-C5-C7-O8 -171°; hydrogen bond O8-H···O6 2.03 Å	1.04

NCOC(=O)[C@H](O)Br

conformer	shape	relative energy (kcal/mol)
1	H9-N1-C2-O3 62°; N1-C2-O3-C4 175°; C2-O3-C4-O5 4°; O3-C4-C6-O7 -160°; C4-C6-O7-H14 -27°; hydrogen bond O7-H···O5 2.13 Å	0.00
2	H9-N1-C2-O3 101°; N1-C2-O3-C4 -72°; C2-O3-C4-O5 1°; O3-C4-C6-O7 -160°; C4-C6-O7-H14 -27°; hydrogen bond O7-H···O5 2.13 Å	1.61
3	H9-N1-C2-O3 -103°; N1-C2-O3-C4 70°; C2-O3-C4-O5 5°; O3-C4-C6-O7 -158°; C4-C6-O7-H14 -28°; hydrogen bond O7-H···O5 2.14 Å	1.89
4	H9-N1-C2-O3 61°; N1-C2-O3-C4 178°; C2-O3-C4-O5 -3°; O3-C4-C6-O7 34°; C4-C6-O7-H14 -43°	2.29
5	H9-N1-C2-O3 119°; N1-C2-O3-C4 -178°; C2-O3-C4-O5 5°; O3-C4-C6-O7 -159°; C4-C6-O7-H14 -28°; hydrogen bond O7-H···O5 2.13 Å	3.32

14
NCOC(=O)[C@H](O)Br conformer 1, 0.00 kcal/mol
N -1.457 -1.461 1.853
C -0.250 -0.905 1.391
O -0.430 -0.311 0.054
C 0.627 0.319 -0.422
O 1.714 0.380 0.101
C 0.364 1.002 -1.750
O 1.526 1.259 -2.407
Br -0.620 2.665 -1.275
H -1.785 -2.213 1.267
H -2.185 -0.770 1.951
H 0.521 -1.663 1.301
H 0.091 -0.109 2.046
H -0.329 0.461 -2.382
H 2.212 1.345 -1.729

14
NCOC(=O)[C@H](O)Br conformer 2, 1.61 kcal/mol
N 0.122 -2.243 -0.527
C 0.762 -1.470 0.474
O -0.051 -0.317 0.844
C -0.089 0.625 -0.079
O 0.460 0.587 -1.156
C -0.912 1.828 0.330
O -1.290 2.555 -0.755
Br 0.274 2.858 1.552
H 0.474 -2.081 -1.455
H 0.059 -3.221 -0.312
H 0.848 -2.022 1.402
H 1.730 -1.074 0.174
H -1.766 1.574 0.945
H -0.620 2.399 -1.437

14
NCOC(=O)[C@H](O)Br conformer 3, 1.89 kcal/mol
N -0.378 2.122 0.581
C 0.859 1.471 0.389
O 0.736 0.027 0.594
C 0.037 -0.584 -0.344
O -0.407 -0.074 -1.346
C -0.165 -2.060 -0.070
O -0.436 -2.737 -1.220
Br -1.666 -2.139 1.227
H -0.853 2.389 -0.262
H -0.377 2.844 1.277
H 1.269 1.601 -0.610
H 1.585 1.760 1.140
H 0.665 -2.513 0.458
H -0.869 -2.106 -1.813

14
NCOC(=O)[C@H](O)Br conformer 4, 2.29 kcal/mol
N 0.409 -1.575 -2.029
C 0.658 -1.316 -0.668
O -0.057 -0.108 -0.226
C 0.095 0.194 1.065
O 0.705 -0.460 1.868
C -0.608 1.497 1.395
O -1.753 1.722 0.683
Br 0.761 2.897 1.073
H 0.723 -0.830 -2.632
H -0.561 -1.778 -2.217
H 1.714 -1.136 -0.491
H 0.317 -2.136 -0.045
H -0.817 1.556 2.455
H -1.585 1.473 -0.232